**Computed addition of water to the C≡N bond with O by substituent (gas phase, 298.15 K, ±0.6 kcal/mol)**

{"substituent": "carbamoyl", "molecule": "CCC(O)(C#N)C(N)=O", "product": "CCC(O)(C(N)=O)C(N)=O", "reaction_enthalpy_kcal_per_mol": -28.5}
{"substituent": "acetamido", "molecule": "CCC(O)(C#N)NC(C)=O", "product": "CCC(O)(NC(C)=O)C(N)=O", "reaction_enthalpy_kcal_per_mol": -26.0}
{"substituent": "2-oxopropyl", "molecule": "CCC(O)(C#N)CC(C)=O", "product": "CCC(O)(CC(C)=O)C(N)=O", "reaction_enthalpy_kcal_per_mol": -23.6}
{"substituent": "H", "molecule": "CCC(O)C#N", "product": "CCC(O)C(N)=O", "reaction_enthalpy_kcal_per_mol": -22.1}
{"substituent": "allyl", "molecule": "C=CCC(O)(C#N)CC", "product": "C=CCC(O)(CC)C(N)=O", "reaction_enthalpy_kcal_per_mol": -20.2}